Conformers, computed (gas phase, atoms numbered as in the SMILES, hydrogens last, ±0.004 eV):

**CO[C@@H]1C[C@@H](O)CO1**

conformer,shape,energy above the lowest (eV)
1,C1-O2-C3-C4 -179°; C4-C5-O6-H16 65°,0.000
2,C1-O2-C3-C4 -178°; C4-C5-O6-H16 175°,0.045
3,C1-O2-C3-C4 178°; C4-C5-O6-H16 -70°,0.061
4,C1-O2-C3-C4 -77°; C4-C5-O6-H16 65°,0.162
5,C1-O2-C3-C4 70°; C4-C5-O6-H16 67°,0.170

**CO[C@@H]1C[C@H](O)CO1**

conformer,shape,energy above the lowest (eV)
1,C1-O2-C3-C4 179°; C4-C5-O6-H16 -45°; hydrogen bond O6-H···O2 2.06 Å,0.000
2,C1-O2-C3-C4 -84°; C4-C5-O6-H16 -49°; hydrogen bond O6-H···O2 2.06 Å,0.142
3,C1-O2-C3-C4 -177°; C4-C5-O6-H16 171°,0.168
4,C1-O2-C3-C4 61°; C4-C5-O6-H16 -68°,0.258

**CO/C=C\N(C)Cc1ccc(N)cc1**

conformer,shape,energy above the lowest (eV)
1,C1-O2-C3-C4 -163°; C3-C4-N5-C6 -171°; C4-N5-C7-C8 -73°; N5-C7-C8-C9 85°; C10-C11-N12-H27 27°,0.000
2,C1-O2-C3-C4 -164°; C3-C4-N5-C6 166°; C4-N5-C7-C8 77°; N5-C7-C8-C9 95°; C10-C11-N12-H27 -27°,0.000
3,C1-O2-C3-C4 -134°; C3-C4-N5-C6 -136°; C4-N5-C7-C8 67°; N5-C7-C8-C9 25°; C10-C11-N12-H27 -155°,0.004
4,C1-O2-C3-C4 152°; C3-C4-N5-C6 -21°; C4-N5-C7-C8 -157°; N5-C7-C8-C9 52°; C10-C11-N12-H27 156°,0.006
5,C1-O2-C3-C4 152°; C3-C4-N5-C6 -157°; C4-N5-C7-C8 164°; N5-C7-C8-C9 -54°; C10-C11-N12-H27 -28°,0.021

**CC(=O)Oc1ccnc(C2CC2)n1**

conformer,shape,energy above the lowest (eV)
1,C1-C2-O4-C5 -178°; C2-O4-C5-C6 51°; N8-C9-C10-C11 33°,0.000
2,C1-C2-O4-C5 -176°; C2-O4-C5-C6 -89°; N8-C9-C10-C11 -146°,0.003
3,C1-C2-O4-C5 -35°; C2-O4-C5-C6 151°; N8-C9-C10-C11 -35°,0.096
4,C1-C2-O4-C5 -38°; C2-O4-C5-C6 157°; N8-C9-C10-C11 -143°,0.099

**O=S(=O)(Nc1ccccc1)c1cncc2ncccc12**

conformer,shape,energy above the lowest (eV)
1,O1-S2-N4-C5 -175°; S2-N4-C5-C6 104°; O1-S2-C11-C12 15°,0.000
2,O1-S2-N4-C5 -61°; S2-N4-C5-C6 64°; O1-S2-C11-C12 11°,0.020
3,O1-S2-N4-C5 62°; S2-N4-C5-C6 118°; O1-S2-C11-C12 -8°,0.021
4,O1-S2-N4-C5 -36°; S2-N4-C5-C6 87°; O1-S2-C11-C12 4°,0.093

**CC(=O)N[C@@H]1CC[C@@H]2CCS[C@H]2CC1**

conformer,shape,energy above the lowest (eV)
1,C1-C2-N4-C5 -179°; C2-N4-C5-C6 -75°,0.000
2,C1-C2-N4-C5 -180°; C2-N4-C5-C6 -157°,0.014
3,C1-C2-N4-C5 -179°; C2-N4-C5-C6 -76°,0.054
4,C1-C2-N4-C5 -177°; C2-N4-C5-C6 -78°,0.056
5,C1-C2-N4-C5 178°; C2-N4-C5-C6 -75°,0.062